Computed vibrations of CC[C@H]1CC[C@H](CC#N)C1=O, C9H13NO (gas phase, harmonic):

Vibrational wavenumbers, cm⁻¹: 33, 59, 93, 114, 169, 176, 226, 247, 313, 335, 367, 383, 446, 544, 560, 593, 726, 761, 782, 846, 898, 912, 936, 956, 985, 999, 1019, 1065, 1106, 1139, 1161, 1180, 1188, 1212, 1255, 1273, 1282, 1304, 1324, 1335, 1346, 1358, 1383, 1390, 1420, 1477, 1496, 1500, 1508, 1511, 1515, 1796, 2298, 2998, 3020, 3032, 3034, 3037, 3041, 3063, 3085, 3112, 3116, 3116, 3120, 3121
Zero-point energy: 539.5 kJ/mol
Entropy at 298.15 K (vibrations below 60 cm^-1 counted as 60): 439.6 J/(mol K)
Rotational constants (GHz): 2.735, 0.563, 0.485